# Computed reaction energies (gas phase, 298.15 K, ±3 kJ/mol)

{"reaction": "NC(=O)Cc1ccc([N+](=O)[O-])cc1 + O → N + O=C(O)Cc1ccc([N+](=O)[O-])cc1", "type": "hydrolysis of the C(=O)-N bond", "heat_of_reaction_kj_per_mol": 7.5}
{"reaction": "NC(=O)Cc1ccc([N+](=O)[O-])cc1 + ClCl → NC(=O)Cc1ccc([N+](=O)[O-])cc1Cl + Cl", "type": "chlorination of the aromatic ring", "heat_of_reaction_kj_per_mol": -120.1}
{"reaction": "NC(=O)Cc1ccc([N+](=O)[O-])cc1 + O[N+](=O)[O-] → NC(=O)Cc1ccc([N+](=O)[O-])cc1[N+](=O)[O-] + O", "type": "nitration of the aromatic ring with nitric acid", "heat_of_reaction_kj_per_mol": -113.1}
{"reaction": "NC(=O)Cc1ccc([N+](=O)[O-])cc1 + ClCl → NC(=O)C(Cl)c1ccc([N+](=O)[O-])cc1 + Cl", "type": "chlorination of a saturated carbon", "heat_of_reaction_kj_per_mol": -111.0}
{"reaction": "O=CN1CCC(Br)C1 + ClCl → O=CN1CC(Cl)C(Br)C1 + Cl", "type": "chlorination of a saturated carbon", "heat_of_reaction_kj_per_mol": -113.1}
{"reaction": "O=CN1CCC(Br)C1 + ClCl → O=CN1CCC(Cl)(Br)C1 + Cl", "type": "chlorination of a saturated carbon", "heat_of_reaction_kj_per_mol": -111.8}
{"reaction": "O=CN1CCC(Br)C1 + OO → O=C(O)N1CCC(Br)C1 + O", "type": "oxidation of the C(=O)-H group with hydrogen peroxide", "heat_of_reaction_kj_per_mol": -350.1}
{"reaction": "O=CN1CCC(Br)C1 + Cl → O=CN1CCC(Cl)C1 + Br", "type": "exchange of bromine for chlorine", "heat_of_reaction_kj_per_mol": 7.5}
{"reaction": "C[Si](C)(C)C(O)C(O)CO + C → CCO + C[Si](C)(C)C(O)CO", "type": "exchange of groups with methane", "heat_of_reaction_kj_per_mol": 34.4}
{"reaction": "C[Si](C)(C)C(O)C(O)CO + C → CC(O)CO + C[Si](C)(C)CO", "type": "exchange of groups with methane", "heat_of_reaction_kj_per_mol": 30.0}
{"reaction": "C[Si](C)(C)C(O)C(O)CO → C[Si](C)(C)C(O)=CCO + O", "type": "loss of water", "heat_of_reaction_kj_per_mol": 20.2}
{"reaction": "C[Si](C)(C)C(O)C(O)CO + ClCl → C[Si](C)(C)C(O)C(O)(Cl)CO + Cl", "type": "chlorination of a saturated carbon", "heat_of_reaction_kj_per_mol": -150.0}
{"reaction": "CC(C)c1cccc(CN)c1 + C → CCC + Cc1cccc(CN)c1", "type": "exchange of groups with methane", "heat_of_reaction_kj_per_mol": 16.0}
{"reaction": "CC(C)c1cccc(CN)c1 + ClCl → CC(C)c1ccc(Cl)c(CN)c1 + Cl", "type": "chlorination of the aromatic ring", "heat_of_reaction_kj_per_mol": -127.6}
{"reaction": "CC(C)c1cccc(CN)c1 + ClCl → CC(C)(Cl)c1cccc(CN)c1 + Cl", "type": "chlorination of a saturated carbon", "heat_of_reaction_kj_per_mol": -130.8}
{"reaction": "CC(C)c1cccc(CN)c1 + O[N+](=O)[O-] → CC(C)c1cc(CN)ccc1[N+](=O)[O-] + O", "type": "nitration of the aromatic ring with nitric acid", "heat_of_reaction_kj_per_mol": -118.7}
{"reaction": "CCC1CC(OC)OC1=O + ClCl → COC1CC(CCCl)C(=O)O1 + Cl", "type": "chlorination of a saturated carbon", "heat_of_reaction_kj_per_mol": -116.8}
{"reaction": "CCC1CC(OC)OC1=O + C → CC + COC1CC(C)C(=O)O1", "type": "exchange of groups with methane", "heat_of_reaction_kj_per_mol": 11.6}
{"reaction": "CCC1CC(OC)OC1=O + ClCl → CCC1(Cl)CC(OC)OC1=O + Cl", "type": "chlorination of a saturated carbon", "heat_of_reaction_kj_per_mol": -115.8}
{"reaction": "CSCN(C)C(=O)CCO + ClCl → CSCN(C)C(=O)CC(O)Cl + Cl", "type": "chlorination of a saturated carbon", "heat_of_reaction_kj_per_mol": -142.9}
{"reaction": "CSCN(C)C(=O)CCO → CSCN(C)C(=O)CC=O + [H][H]", "type": "loss of hydrogen from the alcohol", "heat_of_reaction_kj_per_mol": 87.5}
{"reaction": "CSCN(C)C(=O)CCO + C → CCCO + CSCN(C)C=O", "type": "exchange of groups with methane", "heat_of_reaction_kj_per_mol": 39.9}
{"reaction": "CSCN(C)C(=O)CCO + ClCl → CSCN(CCl)C(=O)CCO + Cl", "type": "chlorination of a saturated carbon", "heat_of_reaction_kj_per_mol": -121.3}
{"reaction": "CS(=O)(=O)CC#CCC(=O)O + CN → CNC(=O)CC#CCS(C)(=O)=O + O", "type": "condensation of the acid with methylamine", "heat_of_reaction_kj_per_mol": -46.2}
{"reaction": "CS(=O)(=O)CC#CCC(=O)O → CC#CCS(C)(=O)=O + O=C=O", "type": "loss of carbon dioxide", "heat_of_reaction_kj_per_mol": -36.9}
{"reaction": "CS(=O)(=O)CC#CCC(=O)O + ClCl → CS(=O)(=O)CC#CC(Cl)C(=O)O + Cl", "type": "chlorination of a saturated carbon", "heat_of_reaction_kj_per_mol": -89.3}
{"reaction": "CS(=O)(=O)CC#CCC(=O)O + C → C#CCS(C)(=O)=O + CCC(=O)O", "type": "exchange of groups with methane", "heat_of_reaction_kj_per_mol": 22.3}